**Geometry and vibrations (calculated, gas phase, Å, at the energy minimum)**

**O=CC[C@H](O)Br, C3H5BrO2**

Vibrational wavenumbers, cm⁻¹: 89, 110, 228, 301, 308, 439, 556, 658, 722, 851, 869, 992, 1036, 1151, 1227, 1255, 1312, 1396, 1426, 1444, 1485, 1769, 2971, 3022, 3111, 3152, 3690
Zero-point energy: 212.8 kJ/mol
Entropy at 298.15 K (vibrations below 60 cm^-1 counted as 60): 349.3 J/(mol K)
Rotational constants (GHz): 3.795, 1.494, 1.358

11
O=CC[C@H](O)Br
O -1.310 0.673 1.274
H 1.247 -1.076 0.467
C -0.243 0.118 1.414
C 0.723 -0.139 0.288
O -0.632 0.995 -1.372
C 0.087 -0.133 -1.089
H -1.216 1.155 -0.616
H 0.086 -0.199 2.415
H 1.468 0.664 0.328
Br -1.033 -1.782 -1.238
H 0.823 -0.276 -1.871

**O=CC[C@H](O)CO, C4H8O3**

Vibrational wavenumbers, cm⁻¹: 89, 135, 162, 171, 277, 340, 434, 457, 494, 526, 677, 777, 884, 924, 973, 1057, 1096, 1117, 1145, 1208, 1243, 1291, 1330, 1379, 1401, 1420, 1427, 1441, 1467, 1507, 1770, 2951, 3004, 3025, 3034, 3070, 3102, 3800, 3812
Zero-point energy: 325.5 kJ/mol
Entropy at 298.15 K (vibrations below 60 cm^-1 counted as 60): 360.3 J/(mol K)
Rotational constants (GHz): 6.489, 1.462, 1.284

15
O=CC[C@H](O)CO
O 1.134 0.620 -0.783
H -1.892 -0.667 -1.028
H 0.151 0.123 -2.765
C 0.833 -0.076 2.072
H 1.917 0.396 -0.271
C -1.058 -0.016 -1.288
O -0.683 -0.330 -2.610
H -0.637 1.137 1.176
H 0.585 0.074 3.136
C 0.091 -0.230 -0.328
H -1.131 -0.525 1.440
H -1.392 1.025 -1.210
H 0.414 -1.274 -0.390
C -0.298 0.099 1.101
O 1.965 -0.357 1.749